# Electron affinities of radicals, computed (isolated molecules, 298.15 K, ±0.5 kcal/mol)

radical                             anion                                electron affinity (kcal/mol)
COP(=O)(CC(=O)[CH]S)OC              COP(=O)(CC(=O)[CH-]S)OC              48.6
[CH2]C(=O)Nc1ccc(S)nn1              [CH2-]C(=O)Nc1ccc(S)nn1              53.2
[CH2]S(=O)(=O)c1cc(O)cc(C(=O)OC)c1  [CH2-]S(=O)(=O)c1cc(O)cc(C(=O)OC)c1  59.9
COP(=O)(CC(=O)C[S])OC               COP(=O)(CC(=O)C[S-])OC               61.1
CC(=O)Nc1ccc([S])nn1                CC(=O)Nc1ccc([S-])nn1                65.7
COP(=O)([CH]C(=O)CS)OC              COP(=O)([CH-]C(=O)CS)OC              72.1
COC(=O)c1cc([O])cc(S(C)(=O)=O)c1    COC(=O)c1cc([O-])cc(S(C)(=O)=O)c1    73.6
CC(=O)[N]c1ccc(S)nn1                CC(=O)[N-]c1ccc(S)nn1                74.7